# Computed conformers (isolated molecules, atoms numbered as in the SMILES, hydrogens last, from a machine-learned potential, ±0.1 kcal/mol)

## C[Si](C)(C)[C@@]12CCC[C@H]1OC[C@@H]2NC(=O)n1cc(Br)nn1

conformer  shape                                                                                                                 ΔE (kcal/mol)
1          C1-Si2-C5-C6 -179°; C11-C12-N13-C14 162°; C12-N13-C14-O15 -5°; N13-C14-N16-C17 177°                                   0.00
2          C1-Si2-C5-C6 -37°; C11-C12-N13-C14 164°; C12-N13-C14-O15 -7°; N13-C14-N16-C17 177°                                    0.14
3          C1-Si2-C5-C6 -172°; C11-C12-N13-C14 70°; C12-N13-C14-O15 -2°; N13-C14-N16-C17 179°                                    1.10
4          C1-Si2-C5-C6 -40°; C11-C12-N13-C14 -51°; C12-N13-C14-O15 2°; N13-C14-N16-C17 -178°; hydrogen bond N13-H···N21 2.14 Å  3.99
5          C1-Si2-C5-C6 95°; C11-C12-N13-C14 168°; C12-N13-C14-O15 178°; N13-C14-N16-C17 -178°                                   6.42

## C[Si](C)(C)[C@@H](CN)C[SiH3]

conformer  shape                                                                       ΔE (kcal/mol)
1          C1-Si2-C5-C6 38°; Si2-C5-C6-N7 61°; C5-C6-N7-H22 -175°; Si2-C5-C8-Si9 177°  0.00
2          C1-Si2-C5-C6 30°; Si2-C5-C6-N7 61°; C5-C6-N7-H22 -175°; Si2-C5-C8-Si9 69°   0.24
3          C1-Si2-C5-C6 82°; Si2-C5-C6-N7 -52°; C5-C6-N7-H22 179°; Si2-C5-C8-Si9 177°  0.45
4          C1-Si2-C5-C6 29°; Si2-C5-C6-N7 65°; C5-C6-N7-H22 -62°; Si2-C5-C8-Si9 67°    1.66
5          C1-Si2-C5-C6 64°; Si2-C5-C6-N7 -170°; C5-C6-N7-H22 55°; Si2-C5-C8-Si9 101°  1.71